**Conformers, computed (isolated molecules, atoms numbered as in the SMILES, hydrogens last, ±0.4 kJ/mol)**

C=CC[C@]1(N)CC[C@@H](C=C)OC1

conformer,shape,ΔE (kJ/mol)
1,C1-C2-C3-C4 108°; C2-C3-C4-N5 -62°; C3-C4-N5-H18 48°; C7-C8-C9-C10 -11°; C3 on C4 equatorial; N5 on C4 axial; C9 on C8 equatorial,0.00
2,C1-C2-C3-C4 -124°; C2-C3-C4-N5 -60°; C3-C4-N5-H18 167°; C7-C8-C9-C10 -111°; C3 on C4 equatorial; N5 on C4 axial; C9 on C8 equatorial,0.19
3,C1-C2-C3-C4 114°; C2-C3-C4-N5 -179°; C3-C4-N5-H18 -74°; C7-C8-C9-C10 -110°; C3 on C4 equatorial; N5 on C4 axial; C9 on C8 equatorial,3.33
4,C1-C2-C3-C4 -107°; C2-C3-C4-N5 61°; C3-C4-N5-H18 72°; C7-C8-C9-C10 120°; C3 on C4 equatorial; N5 on C4 axial; C9 on C8 equatorial,5.51
5,C1-C2-C3-C4 106°; C2-C3-C4-N5 -61°; C3-C4-N5-H18 57°; C7-C8-C9-C10 -16°; C3 on C4 axial; N5 on C4 equatorial; C9 on C8 axial,6.36

C=CC[C@]1(OC)C[C@H](Cl)[C@](C(C)=O)(C(=O)O)C[C@@H]1C(C)=O

conformer,shape,ΔE (kJ/mol)
1,C1-C2-C3-C4 -122°; C2-C3-C4-O5 -61°; C3-C4-O5-C6 -67°; C8-C10-C11-C12 -109°; C8-C10-C14-O15 17°; C3 on C4 equatorial; O5 on C4 axial; Cl9 on C8 equatorial; C11 on C10 equatorial; C14 on C10 axial; C19 on C18 axial,0.00
2,C1-C2-C3-C4 120°; C2-C3-C4-O5 50°; C3-C4-O5-C6 58°; C8-C10-C11-C12 -107°; C8-C10-C14-O15 17°; C3 on C4 equatorial; O5 on C4 axial; Cl9 on C8 equatorial; C11 on C10 equatorial; C14 on C10 axial; C19 on C18 axial,10.70
3,C1-C2-C3-C4 -131°; C2-C3-C4-O5 82°; C3-C4-O5-C6 -50°; C8-C10-C11-C12 -172°; C8-C10-C14-O15 -77°,22.43
4,C1-C2-C3-C4 120°; C2-C3-C4-O5 -176°; C3-C4-O5-C6 -48°; C8-C10-C11-C12 -172°; C8-C10-C14-O15 -76°,23.05
5,C1-C2-C3-C4 -131°; C2-C3-C4-O5 82°; C3-C4-O5-C6 -48°; C8-C10-C11-C12 -50°; C8-C10-C14-O15 -60°,25.97

C=CC[C@]1(OC)C[C@@H](Cl)[C@](C(C)=O)(C(=O)O)C[C@@H]1C(C)=O

conformer,shape,ΔE (kJ/mol)
1,C1-C2-C3-C4 -119°; C2-C3-C4-O5 -39°; C3-C4-O5-C6 -67°; C8-C10-C11-C12 -175°; C8-C10-C14-O15 121°; C3 on C4 axial; O5 on C4 equatorial; Cl9 on C8 equatorial; C11 on C10 axial; C14 on C10 equatorial; C19 on C18 equatorial,0.00
2,C1-C2-C3-C4 -108°; C2-C3-C4-O5 -172°; C3-C4-O5-C6 -52°; C8-C10-C11-C12 -67°; C8-C10-C14-O15 -6°,3.07
3,C1-C2-C3-C4 99°; C2-C3-C4-O5 -60°; C3-C4-O5-C6 -166°; C8-C10-C11-C12 -176°; C8-C10-C14-O15 -68°; C3 on C4 axial; O5 on C4 equatorial; Cl9 on C8 equatorial; C11 on C10 axial; C14 on C10 equatorial; C19 on C18 equatorial,4.45
4,C1-C2-C3-C4 126°; C2-C3-C4-O5 64°; C3-C4-O5-C6 38°; C8-C10-C11-C12 180°; C8-C10-C14-O15 -69°; C3 on C4 axial; O5 on C4 equatorial; Cl9 on C8 equatorial; C11 on C10 axial; C14 on C10 equatorial; C19 on C18 equatorial,4.86
5,C1-C2-C3-C4 -102°; C2-C3-C4-O5 73°; C3-C4-O5-C6 -167°; C8-C10-C11-C12 -148°; C8-C10-C14-O15 -135°; C3 on C4 axial; O5 on C4 equatorial; Cl9 on C8 equatorial; C11 on C10 axial; C14 on C10 equatorial; C19 on C18 equatorial,9.36

C=CC[C@]1(OC)S[C@H](C(F)(F)F)[C@](C)(Br)C[C@H]1S(C)(=O)=O

conformer,shape,ΔE (kJ/mol)
1,C1-C2-C3-C4 -112°; C2-C3-C4-O5 -171°; C3-C4-O5-C6 -52°; S7-C8-C9-F10 173°; C16-C17-S18-C19 62°; C3 on C4 equatorial; O5 on C4 axial; C9 on C8 equatorial; C14 on C13 equatorial; Br15 on C13 axial; S18 on C17 equatorial,0.00
2,C1-C2-C3-C4 118°; C2-C3-C4-O5 -167°; C3-C4-O5-C6 -48°; S7-C8-C9-F10 -71°; C16-C17-S18-C19 -89°; C3 on C4 equatorial; O5 on C4 axial; C9 on C8 equatorial; C14 on C13 equatorial; Br15 on C13 axial; S18 on C17 equatorial,0.90
3,C1-C2-C3-C4 -105°; C2-C3-C4-O5 -164°; C3-C4-O5-C6 -49°; S7-C8-C9-F10 -66°; C16-C17-S18-C19 -81°; C3 on C4 equatorial; O5 on C4 axial; C9 on C8 equatorial; C14 on C13 equatorial; Br15 on C13 axial; S18 on C17 equatorial,5.50

C=CC[C@]1(OC)S[C@H](C(F)(F)F)[C@@](C)(Br)C[C@@H]1S(C)(=O)=O

conformer,shape,ΔE (kJ/mol)
1,C1-C2-C3-C4 120°; C2-C3-C4-O5 66°; C3-C4-O5-C6 -166°; S7-C8-C9-F10 -51°; C16-C17-S18-C19 178°,0.00
2,C1-C2-C3-C4 -112°; C2-C3-C4-O5 -175°; C3-C4-O5-C6 -53°; S7-C8-C9-F10 69°; C16-C17-S18-C19 170°,0.01
3,C1-C2-C3-C4 -128°; C2-C3-C4-O5 83°; C3-C4-O5-C6 -49°; S7-C8-C9-F10 69°; C16-C17-S18-C19 76°,1.41
4,C1-C2-C3-C4 118°; C2-C3-C4-O5 -34°; C3-C4-O5-C6 -62°; S7-C8-C9-F10 69°; C16-C17-S18-C19 169°,5.85
5,C1-C2-C3-C4 133°; C2-C3-C4-O5 62°; C3-C4-O5-C6 178°; S7-C8-C9-F10 41°; C16-C17-S18-C19 -176°; C3 on C4 axial; O5 on C4 equatorial; C9 on C8 axial; C14 on C13 equatorial; Br15 on C13 axial; S18 on C17 equatorial,7.90

C=CC[C@]1(SC)O[C@H](S)CC[C@@H]1CCc1ccccc1

conformer,shape,ΔE (kJ/mol)
1,C1-C2-C3-C4 -128°; C2-C3-C4-S5 -63°; C3-C4-S5-C6 -60°; O7-C8-S9-H30 -69°; C11-C12-C13-C14 55°; C3 on C4 equatorial; S5 on C4 axial; S9 on C8 equatorial; C13 on C12 axial,0.00
2,C1-C2-C3-C4 137°; C2-C3-C4-S5 161°; C3-C4-S5-C6 -67°; O7-C8-S9-H30 68°; C11-C12-C13-C14 51°; C3 on C4 equatorial; S5 on C4 axial; S9 on C8 equatorial; C13 on C12 axial,14.82
3,C1-C2-C3-C4 -120°; C2-C3-C4-S5 -65°; C3-C4-S5-C6 97°; O7-C8-S9-H30 67°; C11-C12-C13-C14 51°; C3 on C4 equatorial; S5 on C4 axial; S9 on C8 equatorial; C13 on C12 axial,15.43
4,C1-C2-C3-C4 -125°; C2-C3-C4-S5 153°; C3-C4-S5-C6 -67°; O7-C8-S9-H30 -69°; C11-C12-C13-C14 60°; C3 on C4 equatorial; S5 on C4 axial; S9 on C8 equatorial; C13 on C12 axial,15.62
5,C1-C2-C3-C4 138°; C2-C3-C4-S5 160°; C3-C4-S5-C6 -65°; O7-C8-S9-H30 -73°; C11-C12-C13-C14 52°; C3 on C4 equatorial; S5 on C4 axial; S9 on C8 equatorial; C13 on C12 axial,15.89